**Conformers (computed, gas phase, atoms numbered as in the SMILES, hydrogens last, machine-learned potential, ±0.004 eV)**

**C#CN1CCN(C(C)(C)C)CC1**

| conformer | shape | relative energy (eV) |
| --- | --- | --- |
| 1 | C5-N6-C7-C8 -175° | 0.000 |
| 2 | C5-N6-C7-C8 -175° | 0.030 |
| 3 | C5-N6-C7-C8 173° | 0.269 |
| 4 | C5-N6-C7-C8 -178° | 0.310 |
| 5 | C5-N6-C7-C8 -47° | 0.312 |

**C#CN1CCN(C(C)=O)CC1**

| conformer | shape | relative energy (eV) |
| --- | --- | --- |
| 1 | C5-N6-C7-C8 -177° | 0.000 |
| 2 | C5-N6-C7-C8 3° | 0.024 |
| 3 | C5-N6-C7-C8 -1° | 0.207 |
| 4 | C5-N6-C7-C8 2° | 0.215 |

**C#CN1CCN(C(C)C)CC1**

| conformer | shape | relative energy (eV) |
| --- | --- | --- |
| 1 | C5-N6-C7-C8 -162° | 0.000 |
| 2 | C5-N6-C7-C8 -58° | 0.018 |
| 3 | C5-N6-C7-C8 75° | 0.307 |
| 4 | C5-N6-C7-C8 -55° | 0.308 |
| 5 | C5-N6-C7-C8 -60° | 0.318 |